Geometry, computed (isolated molecules, Å, at the energy minimum)

C1CC[C@@H]2CCCN[C@@]23CC[C@H]3OC1, C12H21NO:

Rotational constants (GHz): 1.045, 0.650, 0.487

35
C12H21NO
C 1.48 1.93 -1.12
C -0.71 -0.57 0.41
C 1.16 -1.72 -0.76
C 0.14 -2.36 -1.70
H 2.12 -1.59 -1.26
C -1.28 0.65 1.19
H 0.04 -1.76 -2.61
H -1.50 -1.90 1.98
C -0.62 -1.29 1.80
C 0.18 2.59 0.99
H -1.97 -2.82 -1.72
H 1.51 3.82 -0.12
H -0.39 0.96 -1.61
H 0.48 -3.35 -2.00
H 0.87 1.92 1.52
H -1.33 0.17 3.38
H 0.27 -1.88 2.00
H -1.15 -3.16 -0.19
C 0.63 0.68 -1.38
H -2.55 -1.15 -0.19
H 1.78 2.36 -2.08
O -1.08 1.97 0.78
N -1.62 -1.12 -0.58
C 0.66 -0.36 -0.24
H 1.33 -2.40 0.09
C -0.71 0.08 2.50
H 0.01 3.45 1.63
C -1.21 -2.45 -1.03
H -0.01 3.48 -0.92
C 0.79 3.03 -0.32
H -2.37 0.53 1.20
H 2.40 1.64 -0.62
H 1.36 -0.03 0.53
H 0.28 0.47 2.73
H 1.02 0.20 -2.28

C1CC[C@@H]2CCCN[C@]23CC[C@H]3OC1, C12H21NO:

Rotational constants (GHz): 0.989, 0.654, 0.517

35
C12H21NO
H 2.40 0.73 2.13
H -0.62 -1.75 2.14
H -1.40 -2.28 -0.63
H -2.48 -1.76 0.66
H -3.42 -1.21 -1.63
H 0.91 -1.61 1.32
C 1.07 2.14 1.18
C -1.77 0.04 -2.23
H -2.34 0.74 -2.83
C 0.16 -0.08 -0.77
N -0.58 0.74 -1.73
H -3.18 0.20 -0.61
H 1.45 3.13 1.44
C 0.39 0.05 2.64
H 3.13 -0.36 -1.75
H 0.75 -0.45 3.54
C 1.53 0.52 -0.44
C -2.66 -0.59 -1.15
H -0.01 2.22 1.06
H 0.52 -1.47 -2.53
H -0.55 0.54 2.92
H 1.88 0.63 -2.58
C 1.41 1.15 2.30
C 0.98 -1.11 -1.61
H -1.43 -0.75 -2.90
O 1.67 1.86 -0.09
H 1.31 -1.96 -1.01
H 1.50 1.75 3.21
C -1.84 -1.40 -0.15
C 0.02 -1.04 1.62
C 2.09 -0.03 -1.74
C -0.73 -0.51 0.40
H -1.23 0.41 0.73
H 1.95 -0.11 0.35
H -0.85 1.61 -1.28

C1CC[C@@H]2CCCN[C@@H]2COC1, C10H19NO:

Rotational constants (GHz): 1.645, 0.747, 0.594

31
C10H19NO
H -0.36 1.59 -1.91
H 1.35 -2.46 -1.43
H -0.01 0.19 3.88
H 1.46 0.93 -0.07
H -2.35 0.18 2.92
H 2.55 -1.26 -1.03
H 1.66 -0.90 -3.28
C -0.39 -0.65 -2.80
H -0.24 -1.07 2.67
C 1.08 -0.57 -2.41
C -1.52 0.64 2.40
C 1.48 -1.40 -1.20
O -1.28 -0.26 -1.77
H -1.51 1.70 2.67
H 1.04 1.66 2.20
H -0.27 -1.51 0.05
C -0.67 1.08 0.16
H -1.98 -0.38 0.69
C 0.68 0.40 0.48
C 0.94 0.59 1.98
H -0.57 -0.05 -3.69
H 1.89 0.13 2.24
C -0.19 0.01 2.81
H -2.05 1.58 -1.38
H -0.65 -1.69 -3.03
H 1.36 0.47 -2.26
N -1.78 0.57 0.96
H 1.25 -1.63 0.90
H -0.57 2.14 0.43
C 0.74 -1.09 0.10
C -1.09 1.06 -1.30

C1CC[C@@H]2CCCN[C@H]2CSC1, C10H19NS:

Rotational constants (GHz): 1.226, 0.663, 0.498

31
C10H19NS
C 1.72 -2.41 0.13
H -0.01 -1.13 -1.70
H 1.72 -2.56 -0.95
C -1.76 1.02 0.19
H 2.73 1.00 -0.96
H 0.28 -3.71 1.03
C -0.78 -1.04 -0.93
C 0.62 1.05 -0.59
H 1.65 2.69 0.01
N 0.86 2.15 0.33
H -0.97 -3.17 -0.88
H -0.04 3.84 1.13
C -1.46 2.22 1.07
H -2.34 2.86 1.16
C -0.86 -2.36 -0.16
H -1.18 1.88 2.07
H 0.29 1.42 -1.58
H 0.26 -2.09 1.67
C -0.51 0.17 -0.04
H -1.77 -2.38 0.45
H -1.72 -0.90 -1.47
H -0.63 3.44 -0.49
H 2.43 -3.12 0.55
C -0.31 3.01 0.48
C 0.34 -2.66 0.74
H -0.16 -0.16 0.94
H -2.55 0.40 0.63
H -2.14 1.36 -0.79
C 1.92 0.28 -0.82
S 2.49 -0.81 0.51
H 1.88 -0.30 -1.74

C1CC[C@@H]2CCCN[C@H]2NC1, C9H18N2:

Rotational constants (GHz): 2.004, 0.846, 0.645

29
C9H18N2
H -0.81 2.47 1.03
N 0.08 -0.10 1.83
H 0.99 0.67 -2.65
H 1.04 -2.72 -1.02
C -0.85 1.32 -0.80
H -1.23 0.70 3.19
H 1.50 -1.98 1.32
H -0.57 -1.25 0.24
C 0.29 -0.60 0.49
C 0.41 0.49 -0.58
H 1.22 1.15 -0.24
H -2.69 0.12 0.61
N 1.54 -1.34 0.53
C 2.07 -1.00 -1.80
C 1.85 -2.04 -0.71
C -1.53 1.91 0.43
H -2.28 2.63 0.09
H 0.01 -0.74 -2.30
H -1.74 -0.83 2.53
H -1.59 0.69 -1.32
H 0.65 0.72 1.98
H -3.04 1.29 1.86
H 2.29 -1.49 -2.75
C -2.23 0.85 1.28
C 0.84 -0.13 -1.92
H 2.94 -0.39 -1.53
H -0.59 2.12 -1.49
C -1.30 0.13 2.26
H 2.74 -2.64 -0.56

C1CC[C@@H]2CCCNC[C@@H]2CC1, C11H21N:

Rotational constants (GHz): 1.730, 0.661, 0.535

33
C11H21N
H 0.69 -1.52 -0.87
C -0.35 0.31 -0.96
H -0.30 -2.56 0.99
H -1.56 -2.05 -0.09
H 3.94 0.31 -1.45
C 1.38 -0.41 0.80
C 0.73 1.22 -1.54
H -3.52 1.25 0.01
H -3.61 -0.93 1.35
N 1.95 0.54 -1.97
H 0.98 1.99 -0.79
C 0.24 -0.85 -0.14
H -0.87 -0.15 -1.81
C -1.50 -0.96 1.77
H -0.79 -0.25 2.21
H -1.74 -1.67 2.56
H 2.30 0.99 -2.80
H 3.53 -0.37 0.89
C -2.78 -0.22 1.38
H -1.55 2.06 -0.89
H 0.31 1.75 -2.39
H 1.38 -1.07 1.67
C 2.99 0.53 -0.96
C 2.75 -0.50 0.14
H -2.92 -0.19 -0.77
C -2.71 0.51 0.04
H 3.09 1.53 -0.49
H 2.87 -1.50 -0.28
H -0.94 1.59 0.68
C -1.37 1.19 -0.25
H -3.02 0.50 2.17
C -0.81 -1.68 0.61
H 1.21 0.60 1.18